Effects of one substituent (calculated, isolated molecules, 298.15 K, ±0.02 eV)

Bond dissociation enthalpy

| substituent | molecule | product | bond dissociation enthalpy (eV) |
| --- | --- | --- | --- |
| fluoro | OCCC(CO)CF | OCC[C](CO)CF + [H] | 4.218 |
| propargyl | C#CCCC(CO)CCO | C#CCC[C](CO)CCO + [H] | 4.153 |
| isopropenyl | C=C(C)CC(CO)CCO | C=C(C)C[C](CO)CCO + [H] | 4.137 |
| isopropyl | CC(C)CC(CO)CCO | CC(C)C[C](CO)CCO + [H] | 4.131 |
| 4-methylphenyl | Cc1ccc(CC(CO)CCO)cc1 | Cc1ccc(C[C](CO)CCO)cc1 + [H] | 4.252 |
| H | CC(CO)CCO | C[C](CO)CCO + [H] | 4.151 |

| substituent | molecule | product | bond dissociation enthalpy (eV) |
| --- | --- | --- | --- |
| hydroxymethyl | OCCOCCCl | OCCO[CH]CCl + [H] | 3.969 |
| trimethylsilyl | C[Si](C)(C)COCCCl | C[Si](C)(C)CO[CH]CCl + [H] | 4.001 |
| H | COCCCl | CO[CH]CCl + [H] | 4.021 |
| dimethylphosphino | CP(C)COCCCl | CP(C)CO[CH]CCl + [H] | 4.009 |
| cyano | N#CCOCCCl | N#CCO[CH]CCl + [H] | 4.110 |
| allyl | C=CCCOCCCl | C=CCCO[CH]CCl + [H] | 4.022 |

Proton affinity

| substituent | molecule | product | proton affinity (eV) |
| --- | --- | --- | --- |
| methylsulfonyl | CS(=O)(=O)c1cnccc1[N+](=O)[O-] | CS(=O)(=O)c1c[nH+]ccc1[N+](=O)[O-] | 8.887 |
| methoxycarbonyl | COC(=O)c1cnccc1[N+](=O)[O-] | COC(=O)c1c[nH+]ccc1[N+](=O)[O-] | 9.091 |
| vinyl | C=Cc1cnccc1[N+](=O)[O-] | C=Cc1c[nH+]ccc1[N+](=O)[O-] | 9.205 |
| methylthio | CSc1cnccc1[N+](=O)[O-] | CSc1c[nH+]ccc1[N+](=O)[O-] | 9.148 |
| fluoro | O=[N+]([O-])c1ccncc1F | O=[N+]([O-])c1cc[nH+]cc1F | 8.823 |
| methyl | Cc1cnccc1[N+](=O)[O-] | Cc1c[nH+]ccc1[N+](=O)[O-] | 9.219 |
| nitro | O=[N+]([O-])c1ccncc1[N+](=O)[O-] | O=[N+]([O-])c1cc[nH+]cc1[N+](=O)[O-] | 8.574 |
| acetamido | CC(=O)Nc1cnccc1[N+](=O)[O-] | CC(=O)Nc1c[nH+]ccc1[N+](=O)[O-] | 9.396 |